## Calculated reaction enthalpies from bond strengths (gas phase, 298.15 K, bond dissociation enthalpies in kcal/mol, ±0.5 kcal/mol)

C=CC(O)S(C)(=O)=O + O -> CS(=O)(=O)O + C=CCO: ΔH 2.7 kcal/mol
  broken: S-C in C=CC(O)S(C)(=O)=O 54.1, O-H in O 118.6
  formed: S-O in CS(=O)(=O)O 90.4, C-H in C=CCO 79.6